Conformers, calculated (isolated molecules, atoms numbered as in the SMILES, hydrogens last, ±0.004 eV)

Fc1cc(OC(F)(F)F)no1

conformer,shape,energy above the lowest (eV)
1,C3-C4-O5-C6 180°; C4-O5-C6-F7 -180°,0.000
2,C3-C4-O5-C6 0°; C4-O5-C6-F7 180°,0.011

CC(C)/C=C/[C@@H](C=O)Oc1ccccc1

conformer,shape,energy above the lowest (eV)
1,C1-C2-C4-C5 118°; C4-C5-C6-C7 -112°; C5-C6-C7-O8 -75°; C5-C6-O9-C10 81°; C6-O9-C10-C11 -7°,0.000
2,C1-C2-C4-C5 0°; C4-C5-C6-C7 -115°; C5-C6-C7-O8 -87°; C5-C6-O9-C10 173°; C6-O9-C10-C11 -1°,0.011
3,C1-C2-C4-C5 122°; C4-C5-C6-C7 -112°; C5-C6-C7-O8 -87°; C5-C6-O9-C10 173°; C6-O9-C10-C11 1°,0.012
4,C1-C2-C4-C5 -120°; C4-C5-C6-C7 109°; C5-C6-C7-O8 -96°; C5-C6-O9-C10 171°; C6-O9-C10-C11 1°,0.031
5,C1-C2-C4-C5 3°; C4-C5-C6-C7 111°; C5-C6-C7-O8 -95°; C5-C6-O9-C10 173°; C6-O9-C10-C11 179°,0.040

CC(C)/C=C\[C@@H](C=O)Oc1ccccc1

conformer,shape,energy above the lowest (eV)
1,C1-C2-C4-C5 126°; C4-C5-C6-C7 81°; C5-C6-C7-O8 -94°; C5-C6-O9-C10 174°; C6-O9-C10-C11 -2°,0.000
2,C1-C2-C4-C5 123°; C4-C5-C6-C7 -91°; C5-C6-C7-O8 -88°; C5-C6-O9-C10 67°; C6-O9-C10-C11 -174°,0.038
3,C1-C2-C4-C5 128°; C4-C5-C6-C7 -73°; C5-C6-C7-O8 117°; C5-C6-O9-C10 69°; C6-O9-C10-C11 1°,0.087
4,C1-C2-C4-C5 128°; C4-C5-C6-C7 101°; C5-C6-C7-O8 116°; C5-C6-O9-C10 77°; C6-O9-C10-C11 -1°,0.089
5,C1-C2-C4-C5 123°; C4-C5-C6-C7 91°; C5-C6-C7-O8 111°; C5-C6-O9-C10 167°; C6-O9-C10-C11 3°,0.091

NC[SiH2]OCCCO

conformer,shape,energy above the lowest (eV)
1,H9-N1-C2-Si3 -172°; N1-C2-Si3-O4 -52°; C2-Si3-O4-C5 -52°; Si3-O4-C5-C6 146°; O4-C5-C6-C7 -60°; hydrogen bond O8-H···N1 1.92 Å,0.000
2,H9-N1-C2-Si3 172°; N1-C2-Si3-O4 -63°; C2-Si3-O4-C5 141°; Si3-O4-C5-C6 -135°; O4-C5-C6-C7 63°; hydrogen bond O8-H···N1 1.98 Å,0.129
3,H9-N1-C2-Si3 -64°; N1-C2-Si3-O4 61°; C2-Si3-O4-C5 72°; Si3-O4-C5-C6 -147°; O4-C5-C6-C7 60°; hydrogen bond N1-H···O8 2.28 Å; hydrogen bond O8-H···O4 1.98 Å,0.171
4,H9-N1-C2-Si3 -170°; N1-C2-Si3-O4 -171°; C2-Si3-O4-C5 -179°; Si3-O4-C5-C6 -177°; O4-C5-C6-C7 -58°; hydrogen bond O8-H···O4 2.00 Å,0.196
5,H9-N1-C2-Si3 64°; N1-C2-Si3-O4 61°; C2-Si3-O4-C5 70°; Si3-O4-C5-C6 -144°; O4-C5-C6-C7 58°; hydrogen bond O8-H···O4 1.98 Å,0.209

CO[C@@H]1CCCC[C@H](N)C1

conformer,shape,energy above the lowest (eV)
1,C1-O2-C3-C4 -80°; C7-C8-N9-H24 179°,0.000
2,C1-O2-C3-C4 -171°; C7-C8-N9-H24 177°,0.001
3,C1-O2-C3-C4 -155°; C7-C8-N9-H24 56°,0.008
4,C1-O2-C3-C4 -155°; C7-C8-N9-H24 169°,0.029
5,C1-O2-C3-C4 -69°; C7-C8-N9-H24 51°,0.060

C=CCNC(=O)[C@@H](N)C#CC

conformer,shape,energy above the lowest (eV)
1,C1-C2-C3-N4 120°; C2-C3-N4-C5 134°; C3-N4-C5-O6 0°; N4-C5-C7-N8 -150°; C5-C7-N8-H19 -38°,0.000
2,C1-C2-C3-N4 -6°; C2-C3-N4-C5 100°; C3-N4-C5-O6 8°; N4-C5-C7-N8 -21°; C5-C7-N8-H19 -83°,0.000
3,C1-C2-C3-N4 121°; C2-C3-N4-C5 111°; C3-N4-C5-O6 2°; N4-C5-C7-N8 -146°; C5-C7-N8-H19 75°,0.003
4,C1-C2-C3-N4 -121°; C2-C3-N4-C5 -85°; C3-N4-C5-O6 -6°; N4-C5-C7-N8 12°; C5-C7-N8-H19 -161°,0.018
5,C1-C2-C3-N4 122°; C2-C3-N4-C5 97°; C3-N4-C5-O6 3°; N4-C5-C7-N8 18°; C5-C7-N8-H19 85°; hydrogen bond N4-H···N8 2.14 Å,0.021